Tautomers, computed (gas phase, 298.15 K, ±0.4 kcal/mol):

tautomer A: tautomer B; ΔH (A to B) (kcal/mol); ΔG (A to B) (kcal/mol); B at equilibrium (%)
- CC(C)(C)CC(N)=S: CC(C)(C)CC(=N)S; 8.8; 8.8; <1
- CC(C)(C)CC(N)=S: CC(C)(C)C=C(N)S; 16.0; 15.6; <1